**Heats of reaction, computed (gas phase, 298.15 K, ±4 kJ/mol)**

reaction: type; heat of reaction (kJ/mol); ΔG (kJ/mol)
- CC(C)c1csc(CC(O)c2ccccn2)c1 ⇌ CC(C)c1csc(CC(=O)c2ccccn2)c1 + [H][H] (hydrogen): loss of hydrogen from the alcohol; 74; 35